Conformers (computed, gas phase, atoms numbered as in the SMILES, hydrogens last, ±0.4 kJ/mol):

Cc1[nH]nc(C#CCl)c1CSc1ncon1

conformer: shape | energy above the lowest (kJ/mol)
1: C5-C9-C10-S11 67°; C9-C10-S11-C12 76°; C10-S11-C12-N13 -177° | 0.0
2: C5-C9-C10-S11 -92°; C9-C10-S11-C12 -179°; C10-S11-C12-N13 -178° | 3.5
3: C5-C9-C10-S11 65°; C9-C10-S11-C12 72°; C10-S11-C12-N13 28° | 5.9
4: C5-C9-C10-S11 -120°; C9-C10-S11-C12 59°; C10-S11-C12-N13 44° | 6.3

CC(=O)C[C@@H]1CCC=C1C

1: C1-C2-C4-C5 170°; C2-C4-C5-C6 -66° | 0.0
2: C1-C2-C4-C5 175°; C2-C4-C5-C6 -73° | 0.5
3: C1-C2-C4-C5 -73°; C2-C4-C5-C6 -58° | 3.0
4: C1-C2-C4-C5 97°; C2-C4-C5-C6 56° | 3.1

N=C(Br)CO

1: N1-C2-C4-O5 0°; C2-C4-O5-H9 0°; hydrogen bond O5-H···N1 2.10 Å | 0.0
2: N1-C2-C4-O5 -128°; C2-C4-O5-H9 -62° | 9.5
3: N1-C2-C4-O5 -3°; C2-C4-O5-H9 -84° | 15.3
4: N1-C2-C4-O5 0°; C2-C4-O5-H9 -180°; hydrogen bond N1-H···O5 2.20 Å | 16.7

C=C(C)C[P@@H][N+](=O)[O-]

1: C1-C2-C4-P5 99°; C2-C4-P5-N6 -61°; C4-P5-N6-O7 -50° | 0.0
2: C1-C2-C4-P5 -112°; C2-C4-P5-N6 -77°; C4-P5-N6-O7 -42° | 1.0
3: C1-C2-C4-P5 93°; C2-C4-P5-N6 -175°; C4-P5-N6-O7 -39° | 2.2
4: C1-C2-C4-P5 -81°; C2-C4-P5-N6 -150°; C4-P5-N6-O7 150° | 3.1
5: C1-C2-C4-P5 -104°; C2-C4-P5-N6 97°; C4-P5-N6-O7 -21° | 4.1

C#CC[C@@H](C=C)OC/C=C\Br

1: C2-C3-C4-C5 60°; C3-C4-C5-C6 108°; C3-C4-O7-C8 157°; C4-O7-C8-C9 -76°; O7-C8-C9-C10 117° | 0.0
2: C2-C3-C4-C5 -58°; C3-C4-C5-C6 -120°; C3-C4-O7-C8 162°; C4-O7-C8-C9 -78°; O7-C8-C9-C10 122° | 0.6
3: C2-C3-C4-C5 61°; C3-C4-C5-C6 108°; C3-C4-O7-C8 158°; C4-O7-C8-C9 178°; O7-C8-C9-C10 -162° | 1.7
4: C2-C3-C4-C5 -57°; C3-C4-C5-C6 -119°; C3-C4-O7-C8 169°; C4-O7-C8-C9 -179°; O7-C8-C9-C10 174° | 2.8

CC(C)CC[C@@H](C)C(N)=O

1: C1-C2-C4-C5 -62°; C2-C4-C5-C6 -176°; C4-C5-C6-C7 177°; C5-C6-C8-N9 125°; C6-C8-N9-H26 -7° | 0.0
2: C1-C2-C4-C5 -176°; C2-C4-C5-C6 174°; C4-C5-C6-C7 176°; C5-C6-C8-N9 127°; C6-C8-N9-H26 0° | 0.1
3: C1-C2-C4-C5 62°; C2-C4-C5-C6 178°; C4-C5-C6-C7 175°; C5-C6-C8-N9 129°; C6-C8-N9-H26 179° | 3.2
4: C1-C2-C4-C5 -176°; C2-C4-C5-C6 171°; C4-C5-C6-C7 62°; C5-C6-C8-N9 109°; C6-C8-N9-H26 1° | 4.2
5: C1-C2-C4-C5 -172°; C2-C4-C5-C6 179°; C4-C5-C6-C7 -66°; C5-C6-C8-N9 69°; C6-C8-N9-H26 11° | 5.9